## Computed acidities of C#CCC=CC(=O)Cc1ccccc1 (isolated molecules, 298.15 K, machine-learned potential, ±0.6 kcal/mol)

ion formed: atom, deprotonation enthalpy (kcal/mol)
C#CCC=CC(=O)[CH-]c1ccccc1: C, 345.0
[C-]#CCC=CC(=O)Cc1ccccc1: C, 371.1